## Computed tautomeric equilibria (isolated molecules, 298.15 K, ±2 kJ/mol)

| tautomer A | tautomer B | ΔH (A to B) (kJ/mol) | ΔG (A to B) (kJ/mol) |
| --- | --- | --- | --- |
| COC(=O)CC(=O)CC(=O)OO | COC(O)=CC(=O)CC(=O)OO | 28.1 | 31.4 |
| COC(=O)CC(=O)CC(=O)OO | COC(=O)CC(O)=CC(=O)OO | -2.5 | 0.7 |
| COC(=O)CC(=O)CC(=O)OO | COC(=O)C=C(O)CC(=O)OO | -4.9 | -1.3 |
| COC(=O)CC(=O)CC(=O)OO | COC(=O)C=C(O)C=C(O)OO | 62.8 | 66.5 |
| C=CC(C[N+](=O)[O-])C(=O)NCS(C)(=O)=O | C=CC(C=[N+]([O-])O)=C(O)NCS(C)(=O)=O | 85.3 | 87.9 |
| C=CC(C[N+](=O)[O-])C(=O)NCS(C)(=O)=O | C=CC(C=[N+]([O-])O)C(O)=NCS(C)(=O)=O | 105.4 | 106.1 |
| C=CC(C[N+](=O)[O-])C(=O)NCS(C)(=O)=O | C=CC(C=[N+]([O-])O)C(=O)NCS(C)(=O)=O | 47.8 | 48.1 |
| C=CC(C[N+](=O)[O-])C(=O)NCS(C)(=O)=O | C=CC(C[N+](=O)[O-])C(O)=NCS(C)(=O)=O | 48.9 | 51.9 |